Geometry and vibrations of CS(=O)(=O)c1cc(/C=N/[C@H]2CC[C@@H]3CC[C@@H]32)c2c(c1)SCN2, C16H20N2O2S2, calculated (isolated molecules, Å, at the energy minimum):

42
C16H20N2O2S2
C 5.915 -0.488 -1.555
S 5.024 0.996 -1.918
O 5.864 2.099 -1.553
O 4.515 0.873 -3.253
C 3.668 0.950 -0.805
C 2.479 0.370 -1.208
C 1.384 0.299 -0.337
C 0.129 -0.284 -0.792
N -0.911 -0.357 -0.055
C -2.104 -0.954 -0.632
C -2.566 -2.110 0.265
C -3.241 -1.406 1.446
C -3.987 -0.237 0.806
C -5.263 -0.631 0.020
C -4.530 -0.375 -1.319
C -3.257 0.047 -0.548
C 1.535 0.823 0.955
C 2.747 1.430 1.340
C 3.816 1.501 0.479
S 2.662 1.976 3.010
C 0.852 1.739 3.013
N 0.599 0.794 1.943
H 5.272 -1.342 -1.747
H 6.773 -0.496 -2.224
H 6.239 -0.463 -0.519
H 2.389 -0.007 -2.219
H 0.122 -0.658 -1.822
H -1.921 -1.276 -1.665
H -1.740 -2.757 0.556
H -3.291 -2.715 -0.282
H -2.479 -1.037 2.134
H -3.906 -2.065 2.005
H -4.113 0.607 1.480
H -5.587 -1.659 0.181
H -6.111 0.028 0.193
H -4.964 0.415 -1.927
H -4.399 -1.257 -1.946
H -2.920 1.065 -0.731
H 4.743 1.983 0.755
H 0.355 2.697 2.842
H 0.553 1.337 3.977
H -0.342 0.546 1.655

Vibrational wavenumbers, cm⁻¹: 18, 30, 41, 47, 73, 89, 106, 110, 139, 159, 173, 210, 220, 229, 249, 265, 302, 314, 330, 357, 361, 369, 417, 446, 480, 494, 516, 537, 546, 584, 598, 607, 659, 684, 716, 728, 741, 761, 763, 769, 808, 831, 857, 880, 892, 908, 913, 918, 956, 959, 968, 972, 975, 978, 982, 996, 1008, 1027, 1046, 1073, 1077, 1098, 1114, 1162, 1174, 1188, 1196, 1200, 1206, 1219, 1241, 1248, 1260, 1265, 1273, 1282, 1301, 1318, 1321, 1322, 1339, 1350, 1356, 1360, 1369, 1381, 1404, 1434, 1460, 1461, 1463, 1479, 1486, 1493, 1504, 1506, 1535, 1617, 1638, 1678, 2987, 3016, 3022, 3048, 3049, 3054, 3059, 3061, 3090, 3096, 3102, 3111, 3112, 3116, 3129, 3164, 3174, 3190, 3204, 3475
Zero-point energy: 899 kJ/mol
Entropy at 298.15 K (vibrations below 60 cm^-1 counted as 60): 616.4 J/(mol K)
Rotational constants (GHz): 0.428, 0.115, 0.096